A relaxed molecule: calculated positions (Å); atoms in the order of the SMILES, hydrogens last

{"atoms": ["C", "C", "O", "N", "C", "C", "C", "C", "C", "C", "F", "C", "H", "H", "H", "H", "H", "H", "H", "H", "H", "H"],
 "positions": [[2.143, -2.702, -1.87], [1.011, -1.808, -1.421], [-0.106, -1.902, -1.891], [1.356, -0.918, -0.439], [0.546, 0.027, 0.216], [1.152, 0.795, 1.216], [0.418, 1.748, 1.9], [-0.927, 1.953, 1.603], [-1.525, 1.188, 0.612], [-2.968, 1.378, 0.241], [-3.585, 2.287, 1.08], [-0.797, 0.223, -0.086], [2.018, -3.679, -1.404], [2.071, -2.831, -2.945], [3.126, -2.314, -1.613], [2.314, -0.941, -0.138], [2.197, 0.641, 1.451], [0.897, 2.336, 2.67], [-1.504, 2.694, 2.133], [-3.059, 1.759, -0.777], [-3.513, 0.437, 0.315], [-1.261, -0.373, -0.856]]}

Bonds of each atom but hydrogen, with their lengths:
C1: C2 1.511, H13 1.090, H14 1.085, H15 1.088
C2: C1 1.511, O3 1.215, N4 1.369
O3: C2 1.215
N4: C2 1.369, C5 1.406, H16 1.004
C5: N4 1.406, C6 1.399, C12 1.390
C6: C5 1.399, C7 1.384, H17 1.082
C7: C6 1.384, C8 1.393, H18 1.081
C8: C7 1.393, C9 1.387, H19 1.078
C9: C8 1.387, C10 1.502, C12 1.396
C10: C9 1.502, F11 1.382, H20 1.091, H21 1.090
F11: C10 1.382
C12: C5 1.390, C9 1.396, H22 1.079

Double bond: C2=O3
Aromatic bonds: C5:C6, C5:C12, C6:C7, C7:C8, C8:C9, C9:C12

SMILES: CC(=O)Nc1cccc(CF)c1